Computed vibrations of C[C@@H](N)c1c(CO)c2c(c(B(O)O)c1P(C)C)[C@@H]1CCCC[C@@H]21, C17H27BNO3P (isolated molecules, harmonic):

Frequencies (harmonic, cm-1): 30, 31, 63, 70, 75, 92, 101, 103, 135, 147, 152, 171, 184, 194, 204, 206, 223, 238, 244, 249, 268, 272, 276, 289, 309, 320, 328, 336, 388, 396, 412, 423, 466, 489, 491, 504, 513, 516, 567, 572, 612, 653, 660, 676, 688, 707, 732, 752, 779, 787, 821, 841, 847, 853, 862, 881, 904, 911, 915, 938, 960, 964, 986, 999, 1005, 1018, 1029, 1033, 1064, 1077, 1091, 1108, 1118, 1136, 1157, 1165, 1189, 1204, 1208, 1221, 1232, 1246, 1252, 1273, 1285, 1300, 1313, 1322, 1327, 1336, 1345, 1348, 1355, 1370, 1379, 1381, 1391, 1396, 1407, 1416, 1419, 1427, 1452, 1461, 1473, 1488, 1491, 1494, 1498, 1504, 1507, 1512, 1513, 1523, 1605, 1626, 1654, 2990, 2991, 2999, 3007, 3027, 3031, 3037, 3039, 3042, 3046, 3048, 3080, 3082, 3097, 3101, 3103, 3109, 3110, 3124, 3157, 3173, 3187, 3496, 3587, 3845, 3846, 3884
Zero-point energy: 1119.5 kJ/mol
Entropy at 298.15 K (vibrations below 60 cm^-1 counted as 60): 684.5 J/(mol K)
Rotational constants (GHz): 0.327, 0.197, 0.134